Proton affinities, computed (gas phase, 298.15 K, machine-learned potential, ±0.5 kcal/mol):

**O=C1CCC(Cl)CC1Br**

ion formed            atom  proton affinity (kcal/mol)
[OH+]=C1CCC(Cl)CC1Br  O     193.0

**NCc1ccccc1C=O**

ion formed          atom  proton affinity (kcal/mol)
[NH3+]Cc1ccccc1C=O  N     229.5

**O=Cc1cccc(C(=O)NCF)c1**

ion formed                 atom  proton affinity (kcal/mol)
O=Cc1cccc(C(=[OH+])NCF)c1  O     205.1
O=C(NCF)c1cccc(C=[OH+])c1  O     195.0

**BrCSCOc1ccccc1**

ion formed          atom  proton affinity (kcal/mol)
BrCSC[OH+]c1ccccc1  O     194.4
BrC[SH+]COc1ccccc1  S     193.5

**OCC=Cc1ccc(C(F)(F)F)cc1**

ion formed                    atom  proton affinity (kcal/mol)
[OH2+]CC=Cc1ccc(C(F)(F)F)cc1  O     188.4

**O=S(=O)(Nc1ccccc1)c1ccc(CNc2ncsc2Cl)nn1**

ion formed                                    atom  proton affinity (kcal/mol)
O=S(=O)(Nc1ccccc1)c1ccc(CNc2ncsc2Cl)[nH+]n1   N     225.4
O=S(=O)(Nc1ccccc1)c1ccc(CNc2[nH+]csc2Cl)nn1   N     223.5
O=S(=O)(Nc1ccccc1)c1ccc(CNc2ncsc2Cl)n[nH+]1   N     219.8
O=S(=O)(Nc1ccccc1)c1ccc(C[NH2+]c2ncsc2Cl)nn1  N     213.2

**CC(=O)OC[N+](=O)[O-]**

ion formed                atom  proton affinity (kcal/mol)
CC(=[OH+])OC[N+](=O)[O-]  O     184.2

**C=CCCC(=N)C(C)C**

ion formed            atom  proton affinity (kcal/mol)
C=CCCC(=[NH2+])C(C)C  N     233.1

**O=C1CC(c2ccccc2)CN1[N+](=O)[O-]**

ion formed                           atom  proton affinity (kcal/mol)
O=[N+]([O-])N1CC(c2ccccc2)CC1=[OH+]  O     204.1

**O=CCOC(=O)C(O)CO**

ion formed             atom  proton affinity (kcal/mol)
O=CCOC(=O)C(O)C[OH2+]  O     203.6
O=CCOC(=[OH+])C(O)CO   O     199.5
O=CCOC(=O)C([OH2+])CO  O     197.2
O=CC[OH+]C(=O)C(O)CO   O     183.9

**C=CC(C#CC)OCC=CCC(C)=O**

ion formed                  atom  proton affinity (kcal/mol)
C=CC(C#CC)[OH+]CC=CCC(C)=O  O     222.5
C=CC(C#CC)OCC=CCC(C)=[OH+]  O     221.1